# Bonds broken and formed (calculated, gas phase, 298.15 K, bond dissociation enthalpies in kJ/mol, ±2 kJ/mol)

C=CC1CCC(CC)CC1 + ClCl → C=CC1CCC(CCl)CC1 + CCl: ΔH -92.0 kJ/mol
  broken: C-C in C=CC1CCC(CC)CC1 373.0, Cl-Cl in ClCl 242.0
  formed: C-Cl in C=CC1CCC(CCl)CC1 357.3, C-Cl in CCl 349.7